Bond dissociation enthalpy by substituent, calculated (isolated molecules, 298.15 K, ±2 kJ/mol)

substituent: molecule | product | bond dissociation enthalpy (kJ/mol)
- silyl: N#CC(N)([SiH3])CN | N#CC([NH])([SiH3])CN + [H] | 413.7
- methoxy: COC(N)(C#N)CN | COC([NH])(C#N)CN + [H] | 430.7
- dimethylamino: CN(C)C(N)(C#N)CN | CN(C)C([NH])(C#N)CN + [H] | 431.0
- H: N#CC(N)CN | N#CC([NH])CN + [H] | 434.4
- phenoxy: N#CC(N)(CN)Oc1ccccc1 | N#CC([NH])(CN)Oc1ccccc1 + [H] | 438.4

- methyl: CC(C=O)NC(=O)c1ccccc1 | CC(C=O)NC(=O)c1c[c]ccc1 + [H] | 471.9
- H: O=CCNC(=O)c1ccccc1 | O=CCNC(=O)c1c[c]ccc1 + [H] | 471.9
- cyano: N#CC(C=O)NC(=O)c1ccccc1 | N#CC(C=O)NC(=O)c1c[c]ccc1 + [H] | 473.1
- trifluoromethyl: O=CC(NC(=O)c1ccccc1)C(F)(F)F | O=CC(NC(=O)c1c[c]ccc1)C(F)(F)F + [H] | 473.2
- bromo: O=CC(Br)NC(=O)c1ccccc1 | O=CC(Br)NC(=O)c1c[c]ccc1 + [H] | 473.4

- H: COC(=O)CP(C)(C)=O | COC(=O)[CH]P(C)(C)=O + [H] | 407.1
- chloro: CP(C)(=O)CC(=O)OCCl | CP(C)(=O)[CH]C(=O)OCCl + [H] | 410.5
- nitro: CP(C)(=O)CC(=O)OC[N+](=O)[O-] | CP(C)(=O)[CH]C(=O)OC[N+](=O)[O-] + [H] | 413.8
- carbamoyl: CP(C)(=O)CC(=O)OCC(N)=O | CP(C)(=O)[CH]C(=O)OCC(N)=O + [H] | 415.9
- acetamido: CC(=O)NCOC(=O)CP(C)(C)=O | CC(=O)NCOC(=O)[CH]P(C)(C)=O + [H] | 422.3